Bond dissociation enthalpies (computed, gas phase, 298.15 K, ±0.5 kcal/mol):

C=C(C)CC(=S)OCCN

bond: radicals formed | bond dissociation enthalpy (kcal/mol)
C-C: C=[C]CC(=S)OCCN + methyl radical ([CH3]) | 101.2
C-C: C=[C]C + [CH2]C(=S)OCCN | 88.2
C-C: [CH2]C(=C)C + NCCO[C]=S | 76.3
C-O: C=C(C)C[C]=S + NCC[O] | 95.6
C-O: C=C(C)CC([O])=S + [CH2]CN | 64.7
C-C: [CH2]OC(=S)CC(=C)C + [CH2]N | 83.6
C-N: [CH2]COC(=S)CC(=C)C + amino radical ([NH2]) | 87.5
C-H: [CH]=C(C)CC(=S)OCCN + hydrogen atom ([H]) | 112.3
C-H: [CH2]C(=C)CC(=S)OCCN + hydrogen atom ([H]) | 88.8
C-H: C=C(C)[CH]C(=S)OCCN + hydrogen atom ([H]) | 82.1
C-H: C=C(C)CC(=S)O[CH]CN + hydrogen atom ([H]) | 99.6
C-H: C=C(C)CC(=S)OC[CH]N + hydrogen atom ([H]) | 91.8
N-H: C=C(C)CC(=S)OCC[NH] + hydrogen atom ([H]) | 101.4

fluorocyclopentane (FC1CCCC1)

C-F: fluorine atom ([F]) + [CH]1CCCC1 | 112.7
C-H: F[C]1CCCC1 + hydrogen atom ([H]) | 98.4
C-H: FC1[CH]CCC1 + hydrogen atom ([H]) | 97.3
C-H: FC1C[CH]CC1 + hydrogen atom ([H]) | 96.6

Cc1ccc2ccc(-c3ccccc3)cc2n1

C-C: methyl radical ([CH3]) + [c]1ccc2ccc(-c3ccccc3)cc2n1 | 99.1
C-C: Cc1ccc2cc[c]cc2n1 + phenyl radical ([c]1ccccc1) | 118.2
C-H: [CH2]c1ccc2ccc(-c3ccccc3)cc2n1 + hydrogen atom ([H]) | 90.7
C-H: Cc1[c]cc2ccc(-c3ccccc3)cc2n1 + hydrogen atom ([H]) | 112.7
C-H: Cc1c[c]c2ccc(-c3ccccc3)cc2n1 + hydrogen atom ([H]) | 112.2
C-H: Cc1ccc2[c]cc(-c3ccccc3)cc2n1 + hydrogen atom ([H]) | 112.7
C-H: Cc1ccc2c[c]c(-c3ccccc3)cc2n1 + hydrogen atom ([H]) | 112.7
C-H: Cc1ccc2ccc(-c3[c]cccc3)cc2n1 + hydrogen atom ([H]) | 112.7
C-H: Cc1ccc2ccc(-c3c[c]ccc3)cc2n1 + hydrogen atom ([H]) | 112.6
C-H: Cc1ccc2ccc(-c3cc[c]cc3)cc2n1 + hydrogen atom ([H]) | 112.9
C-H: Cc1ccc2ccc(-c3ccccc3)[c]c2n1 + hydrogen atom ([H]) | 114.8

C=Cc1ccc(Br)cc1C=C

C-C: vinyl radical ([CH]=C) + C=Cc1[c]ccc(Br)c1 | 114.5
C-Br: C=Cc1c[c]ccc1C=C + bromine atom ([Br]) | 82.4
C-C: C=Cc1[c]cc(Br)cc1 + vinyl radical ([CH]=C) | 113.9
C-H: [CH]=Cc1ccc(Br)cc1C=C + hydrogen atom ([H]) | 112.0
C-H: C=[C]c1ccc(Br)cc1C=C + hydrogen atom ([H]) | 101.0
C-H: C=Cc1[c]cc(Br)cc1C=C + hydrogen atom ([H]) | 112.4
C-H: C=Cc1c[c]c(Br)cc1C=C + hydrogen atom ([H]) | 114.2
C-H: C=Cc1[c]c(Br)ccc1C=C + hydrogen atom ([H]) | 113.6
C-H: C=[C]c1cc(Br)ccc1C=C + hydrogen atom ([H]) | 101.3
C-H: [CH]=Cc1cc(Br)ccc1C=C + hydrogen atom ([H]) | 112.1